Tautomeric equilibria (calculated, gas phase, 298.15 K, ±0.2 to 0.5 kcal/mol)

tautomer A: tautomer B | ΔH (A to B) (kcal/mol) | ΔG (A to B) (kcal/mol)
NC=CS: NCC=S | 7.1 | 7.2
N=CCS: NCC=S | 5.7 | 5.8
CC(=O)C(=O)C=[N+]([O-])O: CC(=O)C(=O)C[N+](=O)[O-] | -2.9 | -4.1
CC(=O)C(O)=C[N+](=O)[O-]: CC(=O)C(=O)C[N+](=O)[O-] | 1.1 | -0.1
C=C(O)C(O)=C=[N+]([O-])O: CC(=O)C(=O)C[N+](=O)[O-] | -54.1 | -55.2
C=C(O)C(=O)C[N+](=O)[O-]: CC(=O)C(=O)C[N+](=O)[O-] | -5.7 | -6.6
C=C(O)OC1CN(OC)CCO1: CON1CCOC(OC(C)=O)C1 | -25.5 | -26.3
N#CC1=CSCC1=O: N#Cc1cscc1O | -1.3 | -1.0